**Geometry and vibrations, computed (gas phase, Å, at the energy minimum)**

**CO[C@@H](C[C@@H]1CNC[C@H](/C=N/O)C1)[C@@H]1CCCS[C@@H]1S, C14H26N2O2S2**

Frequencies (harmonic, cm-1): 19, 32, 38, 55, 67, 93, 98, 121, 125, 144, 149, 169, 190, 199, 214, 244, 253, 266, 296, 302, 324, 329, 342, 377, 397, 406, 418, 434, 446, 451, 476, 511, 531, 560, 649, 665, 687, 704, 755, 787, 820, 824, 866, 874, 883, 888, 919, 935, 938, 954, 970, 975, 982, 1006, 1014, 1057, 1069, 1088, 1108, 1121, 1129, 1134, 1141, 1145, 1155, 1166, 1180, 1184, 1189, 1207, 1218, 1239, 1248, 1262, 1270, 1282, 1291, 1299, 1310, 1318, 1325, 1332, 1340, 1347, 1366, 1375, 1386, 1389, 1397, 1397, 1400, 1408, 1421, 1447, 1468, 1476, 1482, 1484, 1484, 1487, 1496, 1499, 1500, 1506, 1514, 1702, 2712, 2977, 2993, 2999, 3002, 3012, 3014, 3024, 3026, 3028, 3038, 3043, 3050, 3057, 3062, 3064, 3075, 3088, 3090, 3098, 3113, 3119, 3120, 3137, 3513, 3844
Zero-point energy: 1045 kJ/mol
Entropy at 298.15 K (vibrations below 60 cm^-1 counted as 60): 642.8 J/(mol K)
Rotational constants (GHz): 0.499, 0.123, 0.112

46
CO[C@@H](C[C@@H]1CNC[C@H](/C=N/O)C1)[C@@H]1CCCS[C@@H]1S C14H26N2O2S2
H 0.755 1.086 -1.918
N 3.614 -4.193 -0.532
H -2.169 2.788 1.369
H 2.458 1.291 -0.077
O 4.541 -4.872 -1.341
C -2.564 -0.350 -0.060
H 0.681 3.271 -1.870
H 0.371 4.491 -0.623
C -0.948 1.491 -0.695
H -0.416 -0.203 -1.892
H 4.327 -2.544 -1.519
C -1.823 0.901 0.413
H -1.171 0.629 1.248
C 3.562 -1.018 0.802
C -3.390 -1.019 1.036
C 1.848 0.681 0.599
C 3.642 -2.943 -0.771
H 2.441 -0.727 -1.717
S -3.830 2.643 -0.353
H 4.423 -5.784 -1.070
C 2.743 -2.019 -0.023
H -3.217 -0.088 -0.898
S -3.708 1.359 2.393
H 2.136 -2.622 0.658
C -0.050 3.633 -1.141
C 0.096 0.521 -1.252
H 1.198 -1.958 -1.534
H -3.881 -1.903 0.623
H 4.244 -0.482 0.133
C 0.957 -0.237 -0.243
C -4.445 -0.093 1.618
H -0.958 3.937 -1.667
H -4.556 3.421 0.456
H -2.730 -1.356 1.838
N 2.754 -0.029 1.495
H -5.016 -0.585 2.405
O -0.345 2.662 -0.161
H 1.248 1.372 1.186
H -5.141 0.239 0.846
H 2.221 -0.480 2.228
H -1.841 -1.072 -0.440
C -2.769 1.970 0.981
C 1.825 -1.256 -0.979
H 0.306 -0.793 0.444
H 4.175 -1.547 1.532
H -1.599 1.789 -1.528

**CC(C)[C@@H]1CO[C@@H](N(C)C)C1, C9H19NO**

Frequencies (harmonic, cm-1): 51, 72, 112, 122, 169, 225, 235, 245, 250, 275, 289, 309, 354, 384, 419, 450, 500, 559, 602, 744, 798, 858, 910, 917, 931, 935, 974, 988, 1007, 1056, 1072, 1096, 1104, 1115, 1121, 1157, 1180, 1192, 1204, 1216, 1250, 1269, 1288, 1311, 1327, 1340, 1351, 1361, 1380, 1406, 1414, 1422, 1429, 1438, 1474, 1490, 1494, 1495, 1500, 1506, 1512, 1515, 1518, 1526, 1530, 2974, 2988, 2994, 3002, 3026, 3027, 3030, 3041, 3056, 3081, 3087, 3096, 3099, 3103, 3113, 3115, 3120, 3125, 3128
Zero-point energy: 723 kJ/mol
Entropy at 298.15 K (vibrations below 60 cm^-1 counted as 60): 453.8 J/(mol K)
Rotational constants (GHz): 2.333, 0.600, 0.551

30
CC(C)[C@@H]1CO[C@@H](N(C)C)C1 C9H19NO
C 0.050 0.603 -0.925
C 2.417 0.628 0.876
C 0.359 1.669 0.131
C -0.555 -0.565 -0.145
H -2.793 -3.162 -0.647
H 0.051 -2.707 -1.785
H 2.320 -0.167 0.139
H -0.376 -1.337 -2.811
H 3.478 0.838 1.001
C -1.221 0.179 1.007
H 1.507 3.833 0.970
H 2.019 0.272 1.834
C 1.982 2.928 1.347
H 0.938 0.345 -1.496
H 1.583 2.715 2.345
H -0.010 2.650 -0.178
H -1.346 -3.166 0.360
H -2.299 -0.812 -1.334
H -0.695 0.992 -1.623
N 1.757 1.837 0.411
H -2.216 0.530 0.702
H -1.455 -2.726 -2.700
C -0.779 -2.088 -2.132
C -2.122 -2.528 -0.067
H 3.052 3.111 1.431
C -1.497 -1.452 -0.948
H -2.695 -2.099 0.754
H -1.326 -0.416 1.912
O -0.378 1.279 1.307
H 0.248 -1.186 0.265

**CC(C)[C@@H]1CO[C@H](N(C)C)C1, C9H19NO**

Frequencies (harmonic, cm-1): 37, 74, 92, 152, 180, 224, 234, 235, 244, 274, 302, 317, 360, 383, 422, 453, 507, 578, 589, 695, 820, 856, 906, 917, 928, 931, 974, 989, 1018, 1054, 1070, 1090, 1111, 1117, 1124, 1155, 1180, 1192, 1203, 1217, 1250, 1267, 1288, 1306, 1318, 1343, 1353, 1363, 1379, 1406, 1414, 1422, 1429, 1439, 1475, 1488, 1494, 1496, 1500, 1507, 1512, 1516, 1518, 1528, 1529, 2970, 2986, 2988, 2998, 3021, 3027, 3030, 3064, 3067, 3081, 3090, 3098, 3103, 3104, 3113, 3115, 3122, 3124, 3132
Zero-point energy: 724 kJ/mol
Entropy at 298.15 K (vibrations below 60 cm^-1 counted as 60): 452.8 J/(mol K)
Rotational constants (GHz): 2.443, 0.574, 0.540

30
CC(C)[C@@H]1CO[C@H](N(C)C)C1 C9H19NO
H 0.193 2.448 -0.151
C -0.441 -0.778 -3.081
C -0.576 -0.535 3.737
C -0.451 0.479 -0.905
N -0.190 -0.975 2.403
C 0.318 0.198 -2.190
H 1.216 2.177 -2.353
H -1.589 -1.308 -0.311
H 1.663 -1.641 3.062
C 0.271 1.388 0.082
H 1.161 1.279 -3.868
H 1.692 0.017 2.435
H -0.148 -1.212 4.474
C -0.844 -0.188 1.390
O -0.364 1.171 1.332
H 1.270 -0.265 -1.906
H -0.232 0.483 3.957
H -1.409 0.945 -1.160
C 0.617 1.487 -2.947
H 0.107 -0.968 -4.004
H -1.660 -0.565 3.832
C 1.261 -0.982 2.295
H -0.603 -1.733 -2.584
H 0.148 -1.428 -0.086
H -1.892 -0.124 1.681
C -0.702 -0.747 -0.028
H 1.578 -1.366 1.328
H -0.312 1.994 -3.216
H 1.335 1.117 0.133
H -1.416 -0.368 -3.350

**CC(C)[C@@H]1SCC[C@@H](/C=N\C2CCCC2)S1, C13H23NS2**

Frequencies (harmonic, cm-1): 21, 29, 46, 58, 66, 84, 95, 142, 172, 193, 219, 233, 240, 244, 272, 302, 331, 354, 391, 418, 422, 493, 506, 542, 583, 621, 632, 691, 703, 762, 776, 810, 828, 837, 866, 894, 910, 922, 928, 938, 966, 971, 978, 983, 992, 997, 1044, 1066, 1081, 1099, 1116, 1124, 1145, 1178, 1204, 1207, 1208, 1216, 1219, 1246, 1265, 1266, 1272, 1295, 1303, 1316, 1328, 1337, 1340, 1349, 1359, 1371, 1381, 1399, 1410, 1423, 1428, 1469, 1474, 1491, 1492, 1498, 1501, 1503, 1509, 1515, 1527, 1694, 2990, 3024, 3030, 3034, 3038, 3040, 3043, 3047, 3053, 3055, 3064, 3068, 3091, 3092, 3100, 3103, 3108, 3108, 3111, 3113, 3118, 3122, 3123
Zero-point energy: 902 kJ/mol
Entropy at 298.15 K (vibrations below 60 cm^-1 counted as 60): 568.7 J/(mol K)
Rotational constants (GHz): 1.023, 0.192, 0.176

39
CC(C)[C@@H]1SCC[C@@H](/C=N\C2CCCC2)S1 C13H23NS2
H 1.100 1.377 -2.028
H -2.586 -1.540 4.416
H 1.008 -1.524 1.000
H 1.163 -1.092 -4.906
H 3.063 -1.387 -0.294
N -0.465 1.051 1.651
H 2.389 0.230 -0.138
H -0.123 -0.784 5.733
S -0.668 -0.232 -2.085
H -0.013 1.709 -0.187
H 1.164 -0.629 3.327
H -1.156 1.769 -4.075
H -1.192 -1.041 0.017
C -0.314 -0.489 -0.323
H -2.026 1.333 3.633
H -0.089 2.429 -5.315
C 0.834 0.904 -4.102
C -1.996 -0.638 4.571
C 2.222 -0.756 -0.577
C -0.131 2.070 -4.287
H -2.395 -0.146 5.456
H 0.766 -2.332 -0.555
C 0.487 -0.249 -5.037
H 0.550 0.085 -6.072
C -2.073 0.283 3.341
H 0.120 2.901 -3.627
C 0.910 0.484 -2.628
C -0.254 0.835 0.416
H 0.466 0.830 4.030
C 0.234 -0.172 3.665
C 0.920 -1.363 -0.078
C -0.496 -0.994 4.732
C -0.803 -0.030 2.552
H -0.921 -1.000 2.053
H -0.342 -2.058 4.551
H 1.842 1.253 -4.349
H -2.979 0.141 2.753
S 2.316 -0.627 -2.377
H -0.529 -0.602 -4.859

**CC(C)[C@@H]1SCC[C@H](/C=N/C2CCCC2)S1, C13H23NS2**

Frequencies (harmonic, cm-1): 20, 30, 44, 59, 65, 75, 95, 121, 165, 178, 217, 232, 242, 246, 262, 298, 328, 352, 361, 411, 419, 454, 506, 518, 532, 624, 676, 691, 720, 731, 779, 799, 832, 834, 857, 899, 918, 936, 937, 962, 970, 976, 978, 990, 994, 1017, 1048, 1060, 1097, 1106, 1123, 1125, 1151, 1163, 1203, 1209, 1212, 1217, 1221, 1243, 1256, 1269, 1274, 1300, 1313, 1319, 1323, 1332, 1341, 1350, 1357, 1361, 1369, 1397, 1410, 1418, 1428, 1466, 1471, 1491, 1492, 1498, 1501, 1503, 1508, 1515, 1527, 1715, 2952, 2995, 3009, 3021, 3027, 3032, 3034, 3038, 3044, 3048, 3053, 3054, 3068, 3093, 3102, 3105, 3108, 3110, 3110, 3111, 3118, 3121, 3123
Zero-point energy: 900 kJ/mol
Entropy at 298.15 K (vibrations below 60 cm^-1 counted as 60): 575.2 J/(mol K)
Rotational constants (GHz): 0.961, 0.168, 0.155

39
CC(C)[C@@H]1SCC[C@H](/C=N/C2CCCC2)S1 C13H23NS2
C -0.064 0.564 3.017
H 0.359 -1.148 4.207
H 1.747 -2.754 -1.798
H -0.385 -0.167 6.207
H 1.623 -0.553 -3.152
H 0.682 1.950 -5.652
C 0.914 1.513 -4.682
C 0.122 0.225 -4.485
H -1.956 -0.422 -4.418
C 0.666 -2.739 -1.641
H 0.766 -2.426 0.473
C 0.317 -1.939 -0.395
H -1.978 -0.280 3.425
C -1.412 1.241 4.872
H -1.290 2.325 4.852
H 1.988 1.328 -4.639
H -2.092 1.359 2.778
C -1.521 0.711 3.442
H -2.301 1.029 5.463
H 0.336 -3.772 -1.532
C 0.532 -0.475 -3.183
C 0.648 0.246 0.831
H 0.367 1.564 2.854
C 0.834 -0.513 -0.450
H 0.498 1.317 5.930
H -0.761 -1.926 -0.237
H -1.623 0.888 -5.557
H 1.654 0.043 4.272
H 1.023 1.277 0.833
C -1.377 0.487 -4.574
H 0.667 2.244 -3.912
C -0.139 0.576 5.450
C 0.572 -0.079 4.250
S -0.131 -2.158 -3.156
H 1.905 -0.513 -0.688
H -1.689 1.217 -3.826
N 0.079 -0.265 1.840
S 0.025 0.495 -1.735
H 0.397 -0.471 -5.283

**CC(C)[C@@H]1SCC[C@H](/C=N\C2CCCC2)S1, C13H23NS2**

Frequencies (harmonic, cm-1): 6, 22, 32, 51, 70, 80, 111, 147, 197, 209, 217, 241, 245, 255, 276, 302, 316, 363, 375, 400, 421, 488, 519, 546, 576, 582, 688, 700, 709, 731, 798, 811, 836, 843, 872, 876, 900, 924, 931, 937, 959, 974, 978, 991, 996, 1027, 1029, 1055, 1081, 1089, 1106, 1115, 1148, 1164, 1196, 1197, 1212, 1216, 1219, 1235, 1257, 1260, 1266, 1307, 1311, 1318, 1330, 1338, 1349, 1358, 1360, 1370, 1384, 1398, 1410, 1413, 1428, 1468, 1472, 1484, 1488, 1492, 1496, 1498, 1509, 1515, 1516, 1696, 3016, 3021, 3027, 3034, 3035, 3035, 3038, 3043, 3045, 3052, 3056, 3060, 3083, 3092, 3097, 3106, 3107, 3111, 3112, 3112, 3118, 3119, 3122
Zero-point energy: 901 kJ/mol
Entropy at 298.15 K (vibrations below 60 cm^-1 counted as 60): 565.8 J/(mol K)
Rotational constants (GHz): 0.840, 0.202, 0.185

39
CC(C)[C@@H]1SCC[C@H](/C=N\C2CCCC2)S1 C13H23NS2
C -3.098 -2.610 -2.066
H 2.700 1.649 1.771
H 1.918 -1.132 -2.254
H 1.096 -1.697 2.265
H 1.357 2.344 4.353
C 0.898 -0.753 1.758
C -2.398 -1.302 -2.419
H -3.072 -2.807 -0.995
C 0.908 3.090 3.695
C 0.535 1.578 1.865
H -1.911 -1.852 -4.460
H 1.927 2.678 0.574
H -2.933 -0.484 -1.929
C 1.867 2.332 1.605
H 1.041 0.092 -0.209
H 1.560 4.416 2.129
S 0.044 -2.604 -2.485
C -2.426 -1.056 -3.924
H -2.628 -3.453 -2.574
C 1.630 -2.082 -1.797
C 0.756 -0.854 0.257
H 0.573 3.927 4.305
C 1.643 -1.972 -0.281
H -0.501 -0.303 -2.240
H -4.140 -2.567 -2.382
C -0.963 -1.227 -1.881
H -0.902 1.848 3.480
H -0.779 3.213 2.361
N 0.824 0.286 2.485
C 1.904 3.498 2.610
H -3.457 -1.020 -4.276
H 2.669 -1.765 0.040
C -0.210 2.443 2.887
S -1.013 -1.128 -0.070
H 2.905 3.684 2.992
H -1.947 -0.111 -4.179
H 2.342 -2.836 -2.129
H -0.053 1.458 0.953
H 1.338 -2.921 0.163